Computed proton affinities (gas phase, 298.15 K, machine-learned potential, ±0.6 kcal/mol)

**COC1CC(NC(C)=O)OC1=O**

{"ion_formed": "COC1CC(NC(C)=[OH+])OC1=O", "atom": "O", "proton_affinity_kcal_per_mol": 213.8}
{"ion_formed": "COC1CC(NC(C)=O)OC1=[OH+]", "atom": "O", "proton_affinity_kcal_per_mol": 206.4}

**Nc1cccc2cc([N+](=O)[O-])[nH]c12**

{"ion_formed": "[NH3+]c1cccc2cc([N+](=O)[O-])[nH]c12", "atom": "N", "proton_affinity_kcal_per_mol": 202.2}

**O=C(OCCc1ccccc1)c1cccc(Br)c1**

{"ion_formed": "[OH+]=C(OCCc1ccccc1)c1cccc(Br)c1", "atom": "O", "proton_affinity_kcal_per_mol": 207.8}
{"ion_formed": "O=C([OH+]CCc1ccccc1)c1cccc(Br)c1", "atom": "O", "proton_affinity_kcal_per_mol": 187.1}

**O=C(O)c1cc(O)nc(C(=O)O)n1**

{"ion_formed": "O=C(O)c1cc(O)nc(C(=O)O)[nH+]1", "atom": "N", "proton_affinity_kcal_per_mol": 214.4}
{"ion_formed": "O=C(O)c1cc(O)[nH+]c(C(=O)O)n1", "atom": "N", "proton_affinity_kcal_per_mol": 204.5}
{"ion_formed": "O=C(O)c1cc(O)nc(C(O)=[OH+])n1", "atom": "O", "proton_affinity_kcal_per_mol": 198.5}
{"ion_formed": "O=C(O)c1nc(O)cc(C(O)=[OH+])n1", "atom": "O", "proton_affinity_kcal_per_mol": 194.0}
{"ion_formed": "O=C(O)c1cc([OH2+])nc(C(=O)O)n1", "atom": "O", "proton_affinity_kcal_per_mol": 156.5}